Bonds broken and formed, computed (isolated molecules, 298.15 K, bond dissociation enthalpies in kcal/mol, ±0.5 kcal/mol)

OCC(Cl)C1CCC1 + chlorine (ClCl) -> hydrogen chloride (Cl) + OCC(Cl)C1CC(Cl)C1: ΔH -31.0 kcal/mol
  broken: H-C in OCC(Cl)C1CCC1 101.6, Cl-Cl in chlorine (ClCl) 57.8
  formed: H-Cl in hydrogen chloride (Cl) 103.0, C-Cl in OCC(Cl)C1CC(Cl)C1 87.4